# Bond strengths (calculated, gas phase, 298.15 K, ±2 kJ/mol)

## OC(CS)C(O)Cc1ccccc1

bond: radicals formed; bond dissociation enthalpy (kJ/mol)
C-O: [OH] + OC([CH]CS)Cc1ccccc1; 404.9
C-C: O[CH]C(O)Cc1ccccc1 + [CH2]S; 342.6
C-S: [CH2]C(O)C(O)Cc1ccccc1 + [SH]; 321.0
C-C: O[CH]CS + O[CH]Cc1ccccc1; 352.4
C-O: OC([CH]Cc1ccccc1)CS + [OH]; 411.5
C-C: O[CH]C(O)CS + [CH2]c1ccccc1; 311.2
C-C: [CH2]C(O)C(O)CS + [c]1ccccc1; 433.9
O-H: [O]C(CS)C(O)Cc1ccccc1 + [H]; 449.2
C-H: O[C](CS)C(O)Cc1ccccc1 + [H]; 394.6
C-H: OC([CH]S)C(O)Cc1ccccc1 + [H]; 395.4
S-H: OC(C[S])C(O)Cc1ccccc1 + [H]; 362.4
C-H: O[C](Cc1ccccc1)C(O)CS + [H]; 388.4
O-H: [O]C(Cc1ccccc1)C(O)CS + [H]; 445.8
C-H: OC([CH]c1ccccc1)C(O)CS + [H]; 372.2
C-H: OC(CS)C(O)Cc1[c]cccc1 + [H]; 470.3
C-H: OC(CS)C(O)Cc1c[c]ccc1 + [H]; 471.2
C-H: OC(CS)C(O)Cc1cc[c]cc1 + [H]; 472.9

## CC(=O)C(=O)C1CC1

C-C: [CH3] + O=[C]C(=O)C1CC1; 355.0
C-C: C[C]=O + O=[C]C1CC1; 311.3
C-C: CC(=O)[C]=O + [CH]1CC1; 401.8
C-H: [CH2]C(=O)C(=O)C1CC1 + [H]; 398.1
C-H: CC(=O)C(=O)[C]1CC1 + [H]; 438.7
C-H: CC(=O)C(=O)C1[CH]C1 + [H]; 458.6

## OCC=CS

C-O: [OH] + [CH2]C=CS; 320.7
C-C: [CH2]O + [CH]=CS; 408.9
C-S: [CH]=CCO + [SH]; 363.1
O-H: [O]CC=CS + [H]; 443.2
C-H: O[CH]C=CS + [H]; 330.6
C-H: OC[C]=CS + [H]; 455.5
C-H: OCC=[C]S + [H]; 438.7
S-H: OCC=C[S] + [H]; 337.2

## c1cnc2n[nH]cc2n1

C-H: [c]1cnc2n[nH]cc2n1 + [H]; 448.5
C-H: [c]1cnc2c[nH]nc2n1 + [H]; 445.1
N-H: C1=c2nccnc2=N[N]1 + [H]; 419.0
C-H: [c]1[nH]nc2nccnc12 + [H]; 501.3

## C=CCSC=CC1CCC1

C-C: [CH]=C + [CH2]SC=CC1CCC1; 392.8
C-S: [CH2]C=C + [S]C=CC1CCC1; 218.5
C-S: C=CC[S] + [CH]=CC1CCC1; 364.8
C-C: [CH]=CSCC=C + [CH]1CCC1; 428.9
C-H: [CH]=CCSC=CC1CCC1 + [H]; 467.9
C-H: C=[C]CSC=CC1CCC1 + [H]; 458.2
C-H: C=C[CH]SC=CC1CCC1 + [H]; 345.5
C-H: C=CCS[C]=CC1CCC1 + [H]; 434.8
C-H: C=CCSC=[C]C1CCC1 + [H]; 451.0
C-H: C=CCSC=C[C]1CCC1 + [H]; 344.5
C-H: C=CCSC=CC1[CH]CC1 + [H]; 421.6
C-H: C=CCSC=CC1C[CH]C1 + [H]; 419.6

## CSN1CCC(C(C)=O)CC1=O

C-S: [CH3] + CC(=O)C1CCN([S])C(=O)C1; 275.6
N-S: C[S] + CC(=O)C1CC[N]C(=O)C1; 293.2
C-C: CSN1CC[CH]CC1=O + C[C]=O; 341.9
C-C: CSN1CCC([C]=O)CC1=O + [CH3]; 354.6
C-H: [CH2]SN1CCC(C(C)=O)CC1=O + [H]; 398.6
C-H: CSN1[CH]CC(C(C)=O)CC1=O + [H]; 386.0
C-H: CSN1C[CH]C(C(C)=O)CC1=O + [H]; 416.9
C-H: CSN1CC[C](C(C)=O)CC1=O + [H]; 371.1
C-H: [CH2]C(=O)C1CCN(SC)C(=O)C1 + [H]; 401.6
C-H: CSN1CCC(C(C)=O)[CH]C1=O + [H]; 391.4

## COCNc1cccc([N+](=O)[O-])c1

C-O: [CH3] + [O]CNc1cccc([N+](=O)[O-])c1; 356.3
C-O: C[O] + [CH2]Nc1cccc([N+](=O)[O-])c1; 340.1
C-N: [CH2]OC + [NH]c1cccc([N+](=O)[O-])c1; 319.7
C-N: COC[NH] + O=[N+]([O-])c1c[c]ccc1; 432.1
C-H: [CH2]OCNc1cccc([N+](=O)[O-])c1 + [H]; 406.1
C-H: CO[CH]Nc1cccc([N+](=O)[O-])c1 + [H]; 392.0
N-H: COC[N]c1cccc([N+](=O)[O-])c1 + [H]; 387.3
C-H: COCNc1[c]ccc([N+](=O)[O-])c1 + [H]; 476.0
C-H: COCNc1c[c]cc([N+](=O)[O-])c1 + [H]; 473.4
C-H: COCNc1cc[c]c([N+](=O)[O-])c1 + [H]; 487.1
C-H: COCNc1[c]c([N+](=O)[O-])ccc1 + [H]; 484.9
C-N: COCNc1c[c]ccc1 + O=[N+][O-]; 310.2

## CN(C)C1CN(S(C)(=O)=O)CCO1

C-N: [CH3] + C[N]C1CN(S(C)(=O)=O)CCO1; 328.9
C-N: C[N]C + CS(=O)(=O)N1C[CH]OCC1; 339.0
N-S: CN(C)C1C[N]CCO1 + C[S](=O)=O; 294.3
C-S: CN(C)C1CN([S](=O)=O)CCO1 + [CH3]; 304.1
C-H: [CH2]N(C)C1CN(S(C)(=O)=O)CCO1 + [H]; 388.3
C-H: CN(C)[C]1CN(S(C)(=O)=O)CCO1 + [H]; 388.5
C-H: CN(C)C1[CH]N(S(C)(=O)=O)CCO1 + [H]; 389.0
C-H: [CH2]S(=O)(=O)N1CCOC(N(C)C)C1 + [H]; 427.9
C-H: CN(C)C1CN(S(C)(=O)=O)[CH]CO1 + [H]; 402.2
C-H: CN(C)C1CN(S(C)(=O)=O)C[CH]O1 + [H]; 402.7